A relaxed molecule: calculated positions (Å); atoms in the order of the SMILES, hydrogens last

N#Cc1ccc(C(=S)CF)cc1

Bonds of each atom but hydrogen, with their lengths:
N1: C2 1.16
C2: N1 1.16, C3 1.43
C3: C2 1.43, C4 1.40, C12 1.40
C4: C3 1.40, C5 1.39, H13 1.08
C5: C4 1.39, C6 1.40, H14 1.07
C6: C5 1.40, C7 1.47, C11 1.40
C7: C6 1.47, S8 1.63, C9 1.52
S8: C7 1.63
C9: C7 1.52, F10 1.39, H15 1.09, H16 1.08
F10: C9 1.39
C11: C6 1.40, C12 1.39, H17 1.08
C12: C3 1.40, C11 1.39, H18 1.08

Double bond: C7=S8
Triple bond: N1#C2
Aromatic bonds: C3:C4, C3:C12, C4:C5, C5:C6, C6:C11, C11:C12

atom x y z
N1 4.70 0.75 -0.67
C2 3.55 0.63 -0.53
C3 2.14 0.48 -0.36
C4 1.58 -0.79 -0.21
C5 0.21 -0.93 -0.03
C6 -0.62 0.20 -0.03
C7 -2.08 0.06 0.11
S8 -3.15 1.18 -0.39
C9 -2.61 -1.24 0.68
F10 -1.88 -1.64 1.79
C11 -0.05 1.47 -0.18
C12 1.32 1.61 -0.35
H13 2.22 -1.66 -0.22
H14 -0.20 -1.91 0.11
H15 -3.65 -1.11 0.98
H16 -2.55 -2.02 -0.07
H17 -0.69 2.34 -0.18
H18 1.76 2.59 -0.46